Isomers (computed, gas phase, 298.15 K, from a machine-learned potential, ±0.9 kJ/mol)

**C2H4N6OS**

isomer: enthalpy above the lowest of these (kJ/mol)
O/N=C\NNc1nnns1: 0.0
O/N=C/NNc1nnns1: 7.5

**C8H10N2S**

Nc1ccc(C/N=C/S)cc1: 0.0
Nc1ccc(C/N=C\S)cc1: 0.7

**C7H9F5O**

FC(F)[C@@H]1CC[C@H](OC(F)(F)F)C1: 0.0
FC(F)[C@@H]1CC[C@@H](OC(F)(F)F)C1: 0.0